Snake cut from diamond, C22H40, heated, 1.5 ps at each temperature, calculated

temperature (K)  bonds left from before heating  pieces  outcome
300              100%                            1       holds its shape
700              100%                            1       holds its shape
1100             100%                            1       holds its shape
1600             100%                            1       holds its shape
2200             100%                            1       bends but holds